Molecules relaxed and distorted: calculated positions (bohr); atoms in the order of the SMILES, hydrogens last

CC(C)CN(C)C(=O)Cc1ccc(F)cc1:

Relaxed:
atom,x (bohr),y (bohr),z (bohr)
C1,0.262,-2.721,-2.051
C2,2.743,-1.353,-2.543
C3,2.787,-0.203,-5.182
C4,3.225,0.740,-0.606
N5,3.252,-0.146,1.989
C6,5.034,-2.143,2.586
C7,1.653,0.625,3.847
O8,1.614,-0.394,5.924
C9,-0.133,2.811,3.305
C10,-2.484,1.951,1.933
C11,-3.366,3.236,-0.187
C12,-5.515,2.427,-1.473
C13,-6.760,0.308,-0.592
F14,-8.828,-0.501,-1.823
C15,-5.951,-1.008,1.517
C16,-3.806,-0.169,2.776
H17,0.007,-4.252,-3.405
H18,0.195,-3.522,-0.154
H19,-1.333,-1.428,-2.242
H20,4.288,-2.719,-2.409
H21,4.568,0.762,-5.558
H22,1.259,1.165,-5.396
H23,2.535,-1.656,-6.618
H24,1.763,2.166,-0.817
H25,5.042,1.636,-1.027
H26,4.311,-4.000,2.052
H27,5.383,-2.138,4.605
H28,6.786,-1.796,1.562
H29,-0.633,3.550,5.158
H30,0.792,4.317,2.252
H31,-2.366,4.888,-0.862
H32,-6.213,3.403,-3.122
H33,-6.984,-2.653,2.143
H34,-3.131,-1.179,4.422

0.3124 hartree higher:
atom,x (bohr),y (bohr),z (bohr)
C1,0.304,-2.671,-2.127
C2,2.947,-1.160,-2.475
C3,2.685,-0.217,-5.415
C4,3.319,0.634,-0.533
N5,3.332,-0.015,2.072
C6,5.210,-2.141,2.521
C7,1.911,0.524,3.690
O8,1.634,-0.469,5.995
C9,-0.150,2.649,3.332
C10,-2.380,1.869,2.020
C11,-3.694,3.163,-0.407
C12,-5.339,2.469,-1.808
C13,-6.804,0.269,-0.660
F14,-8.740,-0.261,-1.624
C15,-5.767,-1.010,1.446
C16,-3.714,-0.262,2.831
H17,-0.183,-4.380,-3.532
H18,0.341,-3.491,-0.162
H19,-1.262,-1.461,-2.114
H20,4.181,-2.744,-2.564
H21,4.403,0.633,-5.409
H22,1.258,0.969,-5.353
H23,2.643,-1.720,-6.746
H24,1.749,2.338,-0.965
H25,4.921,1.766,-1.133
H26,4.384,-3.945,1.925
H27,5.307,-2.008,4.691
H28,6.734,-1.872,1.684
H29,-0.848,3.486,5.187
H30,0.739,4.431,2.041
H31,-2.402,4.809,-0.819
H32,-6.186,3.375,-3.206
H33,-6.837,-2.877,2.082
H34,-2.911,-1.174,4.295

CC/C=C\OCC(C)(C)C:

Relaxed:
atom,x (bohr),y (bohr),z (bohr)
C1,-2.922,-5.117,5.294
C2,-3.630,-3.738,2.861
C3,-2.243,-4.769,0.624
C4,-0.767,-3.421,-0.908
O5,-0.455,-0.881,-0.638
C6,1.705,0.102,-1.891
C7,1.704,2.969,-1.704
C8,4.075,3.926,-3.035
C9,-0.643,4.032,-3.000
C10,1.748,3.766,1.067
H11,-0.915,-4.896,5.696
H12,-3.312,-7.133,5.136
H13,-3.987,-4.387,6.898
H14,-5.665,-3.919,2.552
H15,-3.230,-1.727,3.041
H16,-2.417,-6.765,0.205
H17,0.225,-4.269,-2.489
H18,1.673,-0.478,-3.880
H19,3.418,-0.666,-1.014
H20,4.100,3.364,-5.019
H21,4.151,5.984,-2.961
H22,5.781,3.196,-2.135
H23,-0.644,6.090,-2.896
H24,-0.689,3.496,-4.992
H25,-2.357,3.332,-2.103
H26,3.419,3.018,2.017
H27,1.794,5.821,1.216
H28,0.083,3.076,2.054

0.0091 hartree higher:
atom,x (bohr),y (bohr),z (bohr)
C1,-2.922,-5.117,5.294
C2,-3.597,-3.577,2.876
C3,-2.243,-4.769,0.624
C4,-0.767,-3.421,-0.908
O5,-0.455,-0.881,-0.638
C6,1.705,0.102,-1.891
C7,1.704,2.969,-1.704
C8,4.075,3.926,-3.035
C9,-0.643,4.032,-3.000
C10,1.748,3.766,1.067
H11,-0.915,-4.896,5.696
H12,-3.312,-7.133,5.136
H13,-3.987,-4.387,6.898
H14,-5.665,-3.919,2.552
H15,-3.230,-1.727,3.041
H16,-2.417,-6.765,0.205
H17,0.225,-4.269,-2.489
H18,1.673,-0.478,-3.880
H19,3.418,-0.666,-1.014
H20,4.100,3.364,-5.019
H21,4.151,5.984,-2.961
H22,5.781,3.196,-2.135
H23,-0.644,6.090,-2.896
H24,-0.689,3.496,-4.992
H25,-2.357,3.332,-2.103
H26,3.419,3.018,2.017
H27,1.794,5.821,1.216
H28,0.083,3.076,2.054